# Electron affinities of radicals (calculated, isolated molecules, 298.15 K, from a machine-learned potential, ±0.03 eV)

| radical | anion | electron affinity (eV) |
| --- | --- | --- |
| [CH2]C(=O)Nc1cccc(COC(F)(F)F)c1 | [CH2-]C(=O)Nc1cccc(COC(F)(F)F)c1 | 2.154 |
| CC(=O)[N]c1cccc(COC(F)(F)F)c1 | CC(=O)[N-]c1cccc(COC(F)(F)F)c1 | 2.945 |